A distorted molecule: calculated positions (Å) and forces (eV/Å, ±0.009); atoms in the order of the SMILES, hydrogens last

# C[Si](C)(C)/C=C/[C@H]1C[C@H]1C(N)=O

Energy above the relaxed shape: 4.639 eV

Positions:
C1 1.804 -1.203 -2.604
Si2 0.353 -1.519 -1.569
C3 0.775 -2.591 0.035
C4 -0.754 -2.431 -2.716
C5 -0.559 0.072 -1.037
C6 -0.650 0.401 0.467
C7 -1.207 1.634 0.721
C8 -1.988 1.726 2.080
C9 -0.661 2.441 1.906
C10 0.538 1.873 2.574
N11 1.517 2.640 2.848
O12 0.473 0.728 3.044
H13 2.305 -2.087 -2.981
H14 2.600 -0.530 -2.108
H15 1.563 -0.549 -3.428
H16 -0.076 -2.762 0.474
H17 1.372 -3.547 -0.478
H18 1.398 -1.994 0.466
H19 -1.270 -1.757 -3.612
H20 -1.856 -2.730 -2.022
H21 -0.467 -3.321 -3.124
H22 -0.815 0.874 -1.668
H23 -0.335 -0.245 1.117
H24 -1.594 2.253 -0.075
H25 -2.909 2.301 2.030
H26 -1.919 0.918 2.692
H27 -0.657 3.443 1.788
H28 1.576 3.600 2.254
H29 2.338 2.248 3.183

Forces:
C1 2.619 2.098 0.613
Si2 -1.252 -0.071 1.401
C3 2.024 -3.093 -8.807
C4 -6.354 2.593 0.755
C5 1.357 -1.063 6.205
C6 -0.357 -0.035 -11.729
C7 -1.752 2.403 3.032
C8 0.795 2.850 -2.620
C9 -0.317 -2.612 -0.067
C10 -4.288 -3.717 1.176
N11 1.892 7.076 -2.659
O12 0.431 0.221 -0.550
H13 -0.003 -0.168 -0.044
H14 -0.942 -1.275 -0.283
H15 -0.485 -0.122 -0.594
H16 -4.286 -1.467 2.733
H17 -1.740 2.254 1.785
H18 3.895 3.155 3.350
H19 1.556 -1.534 2.238
H20 3.176 0.781 -1.941
H21 0.977 -2.359 -1.082
H22 -0.483 0.823 -0.806
H23 1.601 -3.392 3.785
H24 0.025 -0.250 -0.097
H25 0.329 -0.030 0.288
H26 -0.053 -2.261 1.474
H27 -0.134 3.102 -0.431
H28 0.130 -3.236 2.182
H29 1.641 -0.671 0.693